Computed bond lengths and angles (gas phase, atoms numbered as in the SMILES, hydrogens last):

**C#C[C@H]1CC[C@@H](CC=C)CC1**

| bond | length (Å) |
| --- | --- |
| C1#C2 | 1.206 |
| C2-C3 | 1.466 |
| C3-C4 | 1.535 |
| C4-C5 | 1.524 |
| C5-C6 | 1.526 |
| C6-C7 | 1.530 |
| C7-C8 | 1.496 |
| C8=C9 | 1.332 |
| C6-C10 | 1.527 |
| C10-C11 | 1.524 |
| C11-C3 | 1.535 |

| angle | value (degrees) |
| --- | --- |
| C1-C2-C3 | 179.2 |
| C2-C3-C4 | 111.1 |
| C2-C3-C11 | 111.0 |
| C4-C3-C11 | 109.9 |
| C3-C4-C5 | 111.8 |
| C4-C5-C6 | 111.6 |
| C5-C6-C7 | 111.8 |
| C5-C6-C10 | 110.0 |
| C7-C6-C10 | 110.8 |
| C6-C7-C8 | 113.2 |
| C7-C8-C9 | 124.9 |
| C6-C10-C11 | 111.8 |
| C10-C11-C3 | 111.6 |

**C#C[C@H]1CC[C@H](CC=C)CC1**

| bond | length (Å) |
| --- | --- |
| C1#C2 | 1.206 |
| C2-C3 | 1.462 |
| C3-C4 | 1.533 |
| C4-C5 | 1.523 |
| C5-C6 | 1.526 |
| C6-C7 | 1.530 |
| C7-C8 | 1.496 |
| C8=C9 | 1.332 |
| C6-C10 | 1.526 |
| C10-C11 | 1.524 |
| C11-C3 | 1.533 |

| angle | value (degrees) |
| --- | --- |
| C1-C2-C3 | 178.2 |
| C2-C3-C4 | 111.0 |
| C2-C3-C11 | 111.2 |
| C4-C3-C11 | 110.2 |
| C3-C4-C5 | 111.0 |
| C4-C5-C6 | 112.1 |
| C5-C6-C7 | 110.7 |
| C5-C6-C10 | 110.0 |
| C7-C6-C10 | 111.8 |
| C6-C7-C8 | 113.3 |
| C7-C8-C9 | 124.8 |
| C6-C10-C11 | 111.9 |
| C10-C11-C3 | 111.0 |

**OCCCOCCl**

| bond | length (Å) |
| --- | --- |
| O1-C2 | 1.414 |
| C2-C3 | 1.521 |
| C3-C4 | 1.511 |
| C4-O5 | 1.432 |
| O5-C6 | 1.373 |
| C6-Cl7 | 1.806 |

| angle | value (degrees) |
| --- | --- |
| O1-C2-C3 | 113.2 |
| C2-C3-C4 | 113.2 |
| C3-C4-O5 | 108.7 |
| C4-O5-C6 | 113.6 |
| O5-C6-Cl7 | 112.5 |

**CC(C)(C)NC(=O)Nc1ccc(C(F)(F)F)cc1**

| bond | length (Å) |
| --- | --- |
| C1-C2 | 1.527 |
| C2-C3 | 1.525 |
| C2-C4 | 1.523 |
| C2-N5 | 1.472 |
| N5-C6 | 1.369 |
| C6=O7 | 1.216 |
| C6-N8 | 1.388 |
| N8-C9 | 1.397 |
| C9:C10 | 1.397 |
| C10:C11 | 1.389 |
| C11:C12 | 1.389 |
| C12-C13 | 1.495 |
| C13-F14 | 1.339 |
| C13-F15 | 1.338 |
| C13-F16 | 1.344 |
| C12:C17 | 1.391 |
| C17:C18 | 1.383 |
| C18:C9 | 1.399 |

| angle | value (degrees) |
| --- | --- |
| C1-C2-C3 | 110.8 |
| C1-C2-C4 | 109.9 |
| C1-C2-N5 | 111.0 |
| C3-C2-C4 | 109.6 |
| C3-C2-N5 | 109.8 |
| C4-C2-N5 | 105.6 |
| C2-N5-C6 | 123.4 |
| N5-C6-O7 | 124.0 |
| N5-C6-N8 | 112.5 |
| O7-C6-N8 | 123.5 |
| C6-N8-C9 | 127.8 |
| N8-C9-C10 | 123.8 |
| N8-C9-C18 | 116.8 |
| C10-C9-C18 | 119.3 |

**CCc1cc(F)c2c(c1)[C@@H](C=O)CC[C@@H](N(C)C)C2**

| bond | length (Å) |
| --- | --- |
| C1-C2 | 1.528 |
| C2-C3 | 1.504 |
| C3:C4 | 1.391 |
| C4:C5 | 1.382 |
| C5-F6 | 1.349 |
| C5:C7 | 1.390 |
| C7:C8 | 1.402 |
| C8:C9 | 1.394 |
| C8-C10 | 1.511 |
| C10-C11 | 1.517 |
| C11=O12 | 1.206 |
| C10-C13 | 1.534 |
| C13-C14 | 1.527 |
| C14-C15 | 1.524 |
| C15-N16 | 1.465 |
| N16-C17 | 1.451 |
| N16-C18 | 1.453 |
| C15-C19 | 1.546 |
| C9:C3 | 1.393 |
| C19-C7 | 1.501 |

| angle | value (degrees) |
| --- | --- |
| C1-C2-C3 | 111.8 |
| C2-C3-C4 | 120.6 |
| C2-C3-C9 | 121.2 |
| C4-C3-C9 | 118.2 |
| C3-C4-C5 | 119.1 |
| C4-C5-F6 | 117.4 |
| C4-C5-C7 | 124.0 |
| F6-C5-C7 | 118.6 |
| C5-C7-C8 | 116.5 |
| C5-C7-C19 | 120.7 |
| C8-C7-C19 | 122.7 |
| C7-C8-C9 | 120.1 |
| C7-C8-C10 | 120.6 |
| C9-C8-C10 | 119.3 |

**CCc1cc(F)c2c(c1)[C@@H](C=O)CC[C@H](N(C)C)C2**

| bond | length (Å) |
| --- | --- |
| C1-C2 | 1.528 |
| C2-C3 | 1.504 |
| C3:C4 | 1.390 |
| C4:C5 | 1.383 |
| C5-F6 | 1.349 |
| C5:C7 | 1.388 |
| C7:C8 | 1.403 |
| C8:C9 | 1.394 |
| C8-C10 | 1.513 |
| C10-C11 | 1.512 |
| C11=O12 | 1.206 |
| C10-C13 | 1.530 |
| C13-C14 | 1.526 |
| C14-C15 | 1.526 |
| C15-N16 | 1.466 |
| N16-C17 | 1.452 |
| N16-C18 | 1.451 |
| C15-C19 | 1.547 |
| C9:C3 | 1.395 |
| C19-C7 | 1.501 |

| angle | value (degrees) |
| --- | --- |
| C1-C2-C3 | 111.9 |
| C2-C3-C4 | 120.6 |
| C2-C3-C9 | 120.9 |
| C4-C3-C9 | 118.4 |
| C3-C4-C5 | 119.1 |
| C4-C5-F6 | 117.5 |
| C4-C5-C7 | 123.9 |
| F6-C5-C7 | 118.6 |
| C5-C7-C8 | 116.7 |
| C5-C7-C19 | 121.0 |
| C8-C7-C19 | 122.2 |
| C7-C8-C9 | 120.1 |
| C7-C8-C10 | 118.5 |
| C9-C8-C10 | 121.3 |